## Enthalpies of isomers, computed (gas phase, 298.15 K)

### C9H11F (±0.5 kcal/mol)

isomer: enthalpy above the lowest of these (kcal/mol)
CC#CC1=CCC[C@@H]1CF: 48.0
CC(C)c1cccc(F)c1: 0.0
Cc1cccc(CCF)c1: 1.0
CCCc1cccc(F)c1: 0.9
C=C(C)[C@H]1C=C[C@H](F)C=C1: 35.5

### C12H22N2O2 (±0.3 kcal/mol)

CCN1C[C@@H](/C=N/O)[C@H]2CCCCO[C@H]2C1: 0.0
CCN1C[C@@H](/C=N\O)[C@@H]2CCCCO[C@@H]2C1: 1.1
CCN1C[C@@H](/C=N/O)[C@@H]2CCCCO[C@H]2C1: 0.8
CCN1C[C@@H](/C=N/O)[C@H]2CCCCO[C@@H]2C1: 4.6

### C10H11F3O2 (±0.7 kcal/mol)

CCOc1cccc(OC)c1C(F)(F)F: 18.9
OCCc1cccc(COC(F)(F)F)c1: 0.0
COCCc1cccc(OC(F)(F)F)c1: 10.2
CCc1c(CO)cccc1OC(F)(F)F: 0.2
OCCCc1cccc(OC(F)(F)F)c1: 0.5

### C11H18N4OSSi (±0.3 kcal/mol)

C[Si](C)(C)[C@@H]1CC[C@@H]1/C(=N/O)Sc1nccnn1: 2.2
C[Si](C)(C)[C@@H]1CC[C@H]1/C(=N\O)Sc1nccnn1: 0.0
C[Si](C)(C)[C@@H]1CC[C@H]1/C(=N/O)Sc1nccnn1: 0.3
C[Si](C)(C)[C@@H]1CC[C@@H]1/C(=N\O)Sc1nccnn1: 0.6